Computed conformers (gas phase, atoms numbered as in the SMILES, hydrogens last, from a machine-learned potential, ±0.1 kcal/mol)

CC(=O)CC1=C[C@H](c2ccc(N)cc2)C1

| conformer | shape | relative energy (kcal/mol) |
| --- | --- | --- |
| 1 | C1-C2-C4-C5 170°; C2-C4-C5-C6 109°; C6-C7-C8-C9 130°; C10-C11-N12-H25 -155° | 0.00 |
| 2 | C1-C2-C4-C5 179°; C2-C4-C5-C6 109°; C6-C7-C8-C9 -49°; C10-C11-N12-H25 -155° | 0.03 |
| 3 | C1-C2-C4-C5 -62°; C2-C4-C5-C6 119°; C6-C7-C8-C9 154°; C10-C11-N12-H25 27° | 0.23 |
| 4 | C1-C2-C4-C5 70°; C2-C4-C5-C6 -118°; C6-C7-C8-C9 140°; C10-C11-N12-H25 -27° | 0.38 |
| 5 | C1-C2-C4-C5 -178°; C2-C4-C5-C6 -114°; C6-C7-C8-C9 -41°; C10-C11-N12-H25 156° | 0.66 |

CC(=O)CC1=C[C@H](c2ccc([N+](=O)[O-])cc2)C1

| conformer | shape | relative energy (kcal/mol) |
| --- | --- | --- |
| 1 | C1-C2-C4-C5 172°; C2-C4-C5-C6 108°; C6-C7-C8-C9 -48°; C10-C11-N12-O13 -178° | 0.00 |
| 2 | C1-C2-C4-C5 180°; C2-C4-C5-C6 -115°; C6-C7-C8-C9 -42°; C10-C11-N12-O13 -1° | 1.04 |
| 3 | C1-C2-C4-C5 84°; C2-C4-C5-C6 -115°; C6-C7-C8-C9 143°; C10-C11-N12-O13 -1° | 1.18 |
| 4 | C1-C2-C4-C5 -61°; C2-C4-C5-C6 124°; C6-C7-C8-C9 -24°; C10-C11-N12-O13 179° | 1.32 |